Geometry, calculated (gas phase, Å, at the energy minimum):

CC(=O)NC[C@@H]1CC[C@](Cl)(S(N)(=O)=O)[C@H](N)C1, C9H18ClN3O3S

Rotational constants (GHz): 0.743, 0.211, 0.208

35
C9H18ClN3O3S
C 0.85 2.20 -3.04
C 2.17 2.09 -2.31
O 2.92 3.04 -2.19
N 2.50 0.87 -1.79
C 1.68 -0.32 -1.70
C 1.19 -0.59 -0.28
C 0.44 -1.92 -0.23
C -0.08 -2.22 1.18
C -0.96 -1.09 1.72
Cl -1.29 -1.43 3.46
S -2.59 -1.14 0.88
N -3.58 -0.14 1.69
O -2.38 -0.57 -0.41
O -3.09 -2.46 1.03
C -0.22 0.26 1.64
N -1.07 1.36 2.09
C 0.31 0.54 0.24
H 0.81 1.51 -3.88
H 0.01 1.97 -2.39
H 0.76 3.22 -3.40
H 3.39 0.87 -1.32
H 0.82 -0.21 -2.36
H 2.25 -1.18 -2.05
H 2.07 -0.67 0.37
H -0.39 -1.90 -0.94
H 1.11 -2.73 -0.53
H 0.76 -2.31 1.86
H -0.64 -3.15 1.21
H -3.87 -0.54 2.57
H -3.14 0.77 1.80
H 0.65 0.12 2.30
H -0.66 2.24 1.80
H -1.11 1.37 3.11
H -0.53 0.71 -0.44
H 0.90 1.46 0.29

CC(=O)NCC1CCCCC1, C9H17NO

Rotational constants (GHz): 2.377, 0.529, 0.491

28
C9H17NO
C 3.75 -1.20 -1.46
C 2.69 -0.13 -1.32
O 2.94 0.99 -0.92
N 1.43 -0.51 -1.66
C 0.30 0.38 -1.50
C -0.25 0.41 -0.08
C -0.80 -0.95 0.35
C -1.39 -0.90 1.75
C -2.47 0.17 1.86
C -1.93 1.53 1.44
C -1.34 1.48 0.04
H 4.04 -1.54 -0.47
H 4.63 -0.75 -1.93
H 3.42 -2.05 -2.05
H 1.27 -1.47 -1.93
H -0.48 0.08 -2.20
H 0.64 1.38 -1.78
H 0.57 0.68 0.59
H -1.58 -1.25 -0.36
H -0.01 -1.70 0.29
H -1.79 -1.88 2.03
H -0.59 -0.68 2.47
H -2.86 0.21 2.88
H -3.30 -0.10 1.21
H -1.15 1.84 2.15
H -2.71 2.28 1.49
H -0.92 2.45 -0.24
H -2.13 1.26 -0.68

CC(=O)NC[C@@H]1CCCCN[C@H]1CCO, C11H22N2O2

Rotational constants (GHz): 0.667, 0.481, 0.349

37
C11H22N2O2
C -2.31 -2.71 1.56
C -2.52 -1.27 1.15
O -3.56 -0.89 0.63
N -1.48 -0.44 1.42
C -1.49 0.96 1.07
C -0.53 1.29 -0.09
C -1.23 0.89 -1.40
C -0.43 0.95 -2.69
C 0.65 -0.13 -2.77
C 1.96 0.27 -2.09
N 1.84 1.07 -0.88
C 0.85 0.64 0.11
C 1.44 0.91 1.50
C 2.37 -0.21 1.91
O 1.53 -1.35 2.17
H -3.06 -2.97 2.31
H -2.48 -3.34 0.69
H -1.32 -2.89 1.97
H -0.64 -0.84 1.81
H -2.51 1.20 0.79
H -1.24 1.55 1.95
H -0.38 2.38 -0.09
H -1.61 -0.13 -1.28
H -2.12 1.52 -1.50
H -1.13 0.81 -3.52
H 0.01 1.94 -2.84
H 0.87 -0.37 -3.82
H 0.26 -1.04 -2.32
H 2.57 0.85 -2.78
H 2.53 -0.63 -1.85
H 1.69 2.04 -1.12
H 0.73 -0.44 -0.00
H 0.68 1.00 2.27
H 1.99 1.85 1.47
H 3.07 -0.42 1.10
H 2.92 0.05 2.81
H 2.09 -2.11 2.34

CC(=O)NC[C@@H]1CCc2ccccc2C1, C13H17NO

Rotational constants (GHz): 1.215, 0.318, 0.267

32
C13H17NO
C -1.29 0.92 -4.38
C -1.48 0.06 -3.16
O -2.53 0.04 -2.54
N -0.41 -0.70 -2.81
C -0.42 -1.59 -1.66
C 0.29 -1.02 -0.44
C 0.29 -2.02 0.70
C 1.17 -1.52 1.84
C 0.87 -0.09 2.22
C 1.32 0.40 3.45
C 1.09 1.72 3.82
C 0.39 2.56 2.97
C -0.05 2.08 1.75
C 0.18 0.76 1.36
C -0.36 0.28 0.03
H -0.28 0.91 -4.76
H -1.98 0.58 -5.15
H -1.57 1.94 -4.12
H 0.44 -0.61 -3.34
H -1.47 -1.78 -1.42
H 0.04 -2.54 -1.95
H 1.33 -0.81 -0.71
H -0.74 -2.15 1.06
H 0.64 -3.00 0.36
H 1.06 -2.16 2.72
H 2.22 -1.59 1.53
H 1.86 -0.26 4.11
H 1.45 2.08 4.78
H 0.20 3.59 3.25
H -0.60 2.74 1.08
H -0.24 1.06 -0.71
H -1.44 0.11 0.12